## Conformers, calculated (isolated molecules, atoms numbered as in the SMILES, hydrogens last, ±0.4 kJ/mol)

### C#Cc1cc(CN)cc(S(C)(=O)=O)n1

conformer: shape | energy above the lowest (kJ/mol)
- 1: C4-C5-C6-N7 25°; C5-C6-N7-H19 72°; C8-C9-S10-C11 -138° | 0.0
- 2: C4-C5-C6-N7 157°; C5-C6-N7-H19 169°; C8-C9-S10-C11 139° | 2.3
- 3: C4-C5-C6-N7 107°; C5-C6-N7-H19 -56°; C8-C9-S10-C11 -137° | 3.3

### C#Cc1cnc(NC(=O)c2nnno2)c(CN)c1

- 1: N5-C6-N7-C8 20°; C6-N7-C8-O9 -164°; N7-C8-C10-N11 61°; C6-C15-C16-N17 -56°; C15-C16-N17-H24 -68°; hydrogen bond N7-H···N17 2.05 Å | 0.0
- 2: N5-C6-N7-C8 -32°; C6-N7-C8-O9 -4°; N7-C8-C10-N11 6°; C6-C15-C16-N17 56°; C15-C16-N17-H24 -172°; hydrogen bond N7-H···N17 2.01 Å | 2.4
- 3: N5-C6-N7-C8 -123°; C6-N7-C8-O9 -10°; N7-C8-C10-N11 -4°; C6-C15-C16-N17 173°; C15-C16-N17-H24 85° | 10.8
- 4: N5-C6-N7-C8 -33°; C6-N7-C8-O9 -5°; N7-C8-C10-N11 -179°; C6-C15-C16-N17 56°; C15-C16-N17-H24 -175°; hydrogen bond N7-H···N17 2.00 Å | 13.9